Calculated isomers (gas phase, 298.15 K, from a machine-learned potential, ±0.3 kcal/mol):

C13H7F3N2O2

isomer	ΔH relative to the lowest isomer listed (kcal/mol)
N#Cc1ccc(OC(F)(F)F)c2ccc(/C=N\O)cc12	2.9
N#Cc1ccc(OC(F)(F)F)c2ccc(/C=N/O)cc12	0.0

C10H13NO4

isomer	ΔH relative to the lowest isomer listed (kcal/mol)
CC(=O)O[C@H]1C(=O)NC(=O)[C@H]1C1CCC1	0.6
CC(=O)O[C@H]1C(=O)NC(=O)[C@@H]1C1CCC1	0.0

C16H23FN4O2

isomer	ΔH relative to the lowest isomer listed (kcal/mol)
C=CNC(=O)c1ccc(OCCC[C@H](F)[C@@H]2CCNCN2)cn1	1.6
C=CNC(=O)c1ccc(OCCC[C@H](F)[C@H]2CCNCN2)cn1	0.0

C7H11NO2Si

isomer	ΔH relative to the lowest isomer listed (kcal/mol)
C=C/C=C(/NC(C)=O)C(=O)[SiH3]	2.0
C=C/C=C(\NC(C)=O)C(=O)[SiH3]	0.0

C4H7N3O3

isomer	ΔH relative to the lowest isomer listed (kcal/mol)
CC(=O)N/C=N\C[N+](=O)[O-]	1.8
CC(=O)N/C=N/C[N+](=O)[O-]	0.0

C12H14F3NO

isomer	ΔH relative to the lowest isomer listed (kcal/mol)
CN(C)/C=C\OCc1ccc(C(F)(F)F)cc1	1.1
CN(C)/C=C/OCc1ccc(C(F)(F)F)cc1	0.0